Calculated reaction energies (isolated molecules, 298.15 K, machine-learned potential, ±0.03 eV)

| reaction | type | reaction enthalpy (eV) | ΔG (eV) |
| --- | --- | --- | --- |
| C#CCC(=N)CCC + chlorine, ClCl -> C#CC(Cl)C(=N)CCC + hydrogen chloride, Cl | chlorination of a saturated carbon | -1.091 | -1.081 |
| C#CCC(=N)CCC + hydrogen, [H][H] -> C=CCC(=N)CCC | hydrogenation of the C#C bond to C=C | -1.749 | -1.379 |
| C#CCC(=N)CCC + methane, C -> propyne, C#CC + CCCC(C)=N | exchange of groups with methane | 0.035 | -0.047 |
| C#CCC(=N)CCC + chlorine, ClCl -> C#CCC(=N)C(Cl)CC + hydrogen chloride, Cl | chlorination of a saturated carbon | -1.247 | -1.222 |